Reaction energies, computed (isolated molecules, 298.15 K, ±0.6 to 1.3 kcal/mol)

{"reaction": "CC(C)C(C)CCN(C)C + C ⇌ CC(C)C(C)C + CCN(C)C", "type": "exchange of groups with methane", "reaction_enthalpy_kcal_per_mol": 2.7, "gibbs_energy_of_reaction_kcal_per_mol": 0.4}
{"reaction": "CC(C)C(C)CCN(C)C + ClCl ⇌ CC(C)C(C)CCN(C)CCl + Cl", "type": "chlorination of a saturated carbon", "reaction_enthalpy_kcal_per_mol": -34.6, "gibbs_energy_of_reaction_kcal_per_mol": -33.9}
{"reaction": "CCc1cc(C#N)on1 + C ⇌ C#N + CCc1cc(C)on1", "type": "exchange of groups with methane", "reaction_enthalpy_kcal_per_mol": 0.6, "gibbs_energy_of_reaction_kcal_per_mol": -0.1}
{"reaction": "CCc1cc(C#N)on1 + O[N+](=O)[O-] ⇌ CCc1noc(C#N)c1[N+](=O)[O-] + O", "type": "nitration of the aromatic ring with nitric acid", "reaction_enthalpy_kcal_per_mol": -20.4, "gibbs_energy_of_reaction_kcal_per_mol": -18.7}
{"reaction": "CCOc1cccc(N(C#N)S(=O)(=O)c2ncncc2OCC)c1 + ClCl ⇌ CCOc1cccc(N(C#N)S(=O)(=O)c2nc(Cl)ncc2OCC)c1 + Cl", "type": "chlorination of the aromatic ring", "reaction_enthalpy_kcal_per_mol": -24.5, "gibbs_energy_of_reaction_kcal_per_mol": -23.6}
{"reaction": "CCOc1cccc(N(C#N)S(=O)(=O)c2ncncc2OCC)c1 + O[N+](=O)[O-] ⇌ CCOc1cncnc1S(=O)(=O)N(C#N)c1cccc(OCC)c1[N+](=O)[O-] + O", "type": "nitration of the aromatic ring with nitric acid", "reaction_enthalpy_kcal_per_mol": -17.7, "gibbs_energy_of_reaction_kcal_per_mol": -16.8}